**Conformers, calculated (isolated molecules, atoms numbered as in the SMILES, hydrogens last, ±0.004 eV)**

**COC(=O)[C@@H](F)Cc1ccc(C(F)(F)F)cc1**

| conformer | shape | energy above the lowest (eV) |
| --- | --- | --- |
| 1 | C1-O2-C3-O4 2°; O2-C3-C5-F6 -6°; C3-C5-C7-C8 -57°; C5-C7-C8-C9 96°; C10-C11-C12-F13 36° | 0.000 |
| 2 | C1-O2-C3-O4 -2°; O2-C3-C5-F6 178°; C3-C5-C7-C8 -49°; C5-C7-C8-C9 105°; C10-C11-C12-F13 90° | 0.034 |
| 3 | C1-O2-C3-O4 -3°; O2-C3-C5-F6 135°; C3-C5-C7-C8 58°; C5-C7-C8-C9 -94°; C10-C11-C12-F13 -70° | 0.037 |
| 4 | C1-O2-C3-O4 -4°; O2-C3-C5-F6 132°; C3-C5-C7-C8 59°; C5-C7-C8-C9 84°; C10-C11-C12-F13 -46° | 0.038 |
| 5 | C1-O2-C3-O4 -1°; O2-C3-C5-F6 -11°; C3-C5-C7-C8 173°; C5-C7-C8-C9 -93°; C10-C11-C12-F13 -33° | 0.048 |

**COC(=O)C[C@@H](F)NC(C)=O**

| conformer | shape | energy above the lowest (eV) |
| --- | --- | --- |
| 1 | C1-O2-C3-O4 0°; O2-C3-C5-C6 140°; C3-C5-C6-F7 -63°; C5-C6-N8-C9 153°; C6-N8-C9-C10 171°; hydrogen bond N8-H···O4 2.08 Å | 0.000 |
| 2 | C1-O2-C3-O4 0°; O2-C3-C5-C6 133°; C3-C5-C6-F7 -63°; C5-C6-N8-C9 165°; C6-N8-C9-C10 -13°; hydrogen bond N8-H···O4 2.10 Å | 0.109 |
| 3 | C1-O2-C3-O4 -1°; O2-C3-C5-C6 142°; C3-C5-C6-F7 167°; C5-C6-N8-C9 156°; C6-N8-C9-C10 -14° | 0.127 |
| 4 | C1-O2-C3-O4 -2°; O2-C3-C5-C6 -59°; C3-C5-C6-F7 -54°; C5-C6-N8-C9 166°; C6-N8-C9-C10 -15° | 0.162 |

**COC(=O)C[C@@H](F)OC**

| conformer | shape | energy above the lowest (eV) |
| --- | --- | --- |
| 1 | C1-O2-C3-O4 -1°; O2-C3-C5-C6 152°; C3-C5-C6-F7 168°; C5-C6-O8-C9 169° | 0.000 |
| 2 | C1-O2-C3-O4 0°; O2-C3-C5-C6 146°; C3-C5-C6-F7 170°; C5-C6-O8-C9 169° | 0.001 |
| 3 | C1-O2-C3-O4 1°; O2-C3-C5-C6 -149°; C3-C5-C6-F7 69°; C5-C6-O8-C9 175° | 0.016 |
| 4 | C1-O2-C3-O4 -1°; O2-C3-C5-C6 -48°; C3-C5-C6-F7 179°; C5-C6-O8-C9 173° | 0.031 |
| 5 | C1-O2-C3-O4 1°; O2-C3-C5-C6 49°; C3-C5-C6-F7 57°; C5-C6-O8-C9 174° | 0.042 |

**COC(=O)C[C@@H](F)c1ccc(C(F)(F)F)cc1**

| conformer | shape | energy above the lowest (eV) |
| --- | --- | --- |
| 1 | C1-O2-C3-O4 -1°; O2-C3-C5-C6 155°; C3-C5-C6-F7 168°; C5-C6-C8-C9 93°; C10-C11-C12-F13 24° | 0.000 |
| 2 | C1-O2-C3-O4 -1°; O2-C3-C5-C6 150°; C3-C5-C6-F7 169°; C5-C6-C8-C9 92°; C10-C11-C12-F13 -153° | 0.000 |
| 3 | C1-O2-C3-O4 -1°; O2-C3-C5-C6 155°; C3-C5-C6-F7 168°; C5-C6-C8-C9 -83°; C10-C11-C12-F13 125° | 0.001 |
| 4 | C1-O2-C3-O4 0°; O2-C3-C5-C6 142°; C3-C5-C6-F7 172°; C5-C6-C8-C9 94°; C10-C11-C12-F13 -122° | 0.003 |
| 5 | C1-O2-C3-O4 0°; O2-C3-C5-C6 -140°; C3-C5-C6-F7 67°; C5-C6-C8-C9 84°; C10-C11-C12-F13 33° | 0.023 |

**COC(=O)C[C@@H](F)c1ccc(Cl)cc1**

| conformer | shape | energy above the lowest (eV) |
| --- | --- | --- |
| 1 | C1-O2-C3-O4 -1°; O2-C3-C5-C6 153°; C3-C5-C6-F7 170°; C5-C6-C8-C9 96° | 0.000 |
| 2 | C1-O2-C3-O4 -1°; O2-C3-C5-C6 153°; C3-C5-C6-F7 169°; C5-C6-C8-C9 92° | 0.001 |
| 3 | C1-O2-C3-O4 0°; O2-C3-C5-C6 -140°; C3-C5-C6-F7 66°; C5-C6-C8-C9 85° | 0.022 |
| 4 | C1-O2-C3-O4 -2°; O2-C3-C5-C6 -52°; C3-C5-C6-F7 -178°; C5-C6-C8-C9 -75° | 0.043 |

**COC(=O)C[C@@H](F)c1ccc(OC)cc1**

| conformer | shape | energy above the lowest (eV) |
| --- | --- | --- |
| 1 | C1-O2-C3-O4 0°; O2-C3-C5-C6 150°; C3-C5-C6-F7 170°; C5-C6-C8-C9 100°; C10-C11-O12-C13 0° | 0.000 |
| 2 | C1-O2-C3-O4 0°; O2-C3-C5-C6 142°; C3-C5-C6-F7 172°; C5-C6-C8-C9 -77°; C10-C11-O12-C13 -180° | 0.000 |
| 3 | C1-O2-C3-O4 0°; O2-C3-C5-C6 146°; C3-C5-C6-F7 171°; C5-C6-C8-C9 -81°; C10-C11-O12-C13 0° | 0.005 |
| 4 | C1-O2-C3-O4 0°; O2-C3-C5-C6 -140°; C3-C5-C6-F7 66°; C5-C6-C8-C9 85°; C10-C11-O12-C13 179° | 0.021 |
| 5 | C1-O2-C3-O4 -2°; O2-C3-C5-C6 -50°; C3-C5-C6-F7 -179°; C5-C6-C8-C9 105°; C10-C11-O12-C13 -179° | 0.034 |